Tautomeric equilibria (calculated, gas phase, 298.15 K, ±1.4 to 3 kJ/mol):

tautomer A: tautomer B, ΔH (A to B) (kJ/mol), ΔG (A to B) (kJ/mol), B at equilibrium (%)
- CC(O)=Nc1cccc(NC(=O)CCl)c1: CC(=O)Nc1cccc(NC(=O)CCl)c1, -42, -45, >99
- C=C(O)Nc1cccc(NC(=O)CCl)c1: CC(=O)Nc1cccc(NC(=O)CCl)c1, -103, -105, >99
- CC(=O)Nc1cccc(NC(O)=CCl)c1: CC(=O)Nc1cccc(NC(=O)CCl)c1, -97, -97, >99
- CC(=O)Nc1cccc(N=C(O)CCl)c1: CC(=O)Nc1cccc(NC(=O)CCl)c1, -57, -59, >99
- N=CC(O)OCO: NCC(=O)OCO, -91, -93, >99
- NC=C(O)OCO: NCC(=O)OCO, -110, -111, >99
- [O-][N+](O)=CCc1cccc(C2CC2)c1: O=[N+]([O-])CCc1cccc(C2CC2)c1, -50, -49, >99
- CC(=O)NCNCC(=N)O: CC(=O)NCNCC(N)=O, -48, -51, >99
- C=C(O)NCNC=C(N)O: CC(=O)NCNCC(N)=O, -206, -211, >99
- CC(=O)NCNC=C(N)O: CC(=O)NCNCC(N)=O, -84, -85, >99
- C=C(O)NCNCC(=N)O: CC(=O)NCNCC(N)=O, -154, -159, >99
- CC(=O)CC=CC(O)=Cc1ccccc1: CC(=O)CC=CC(=O)Cc1ccccc1, -21, -28, >99
- C=C(O)C=CC=C(O)Cc1ccccc1: CC(=O)CC=CC(=O)Cc1ccccc1, -64, -68, >99
- C=C(O)C=CCC(O)=Cc1ccccc1: CC(=O)CC=CC(=O)Cc1ccccc1, -75, -83, >99
- CC(=O)C=CC=C(O)Cc1ccccc1: CC(=O)CC=CC(=O)Cc1ccccc1, -15, -17, >99
- C=C(O)OCNC(=O)c1cccc(CO)c1: CC(=O)OCNC(=O)c1cccc(CO)c1, -110, -115, >99
- C=C(O)OCN=C(O)c1cccc(CO)c1: CC(=O)OCNC(=O)c1cccc(CO)c1, -166, -170, >99
- CC(=O)OCN=C(O)c1cccc(CO)c1: CC(=O)OCNC(=O)c1cccc(CO)c1, -54, -57, >99
- C=C(O)NC1CCCC(OS(=O)(=O)O)C1: CC(=O)NC1CCCC(OS(=O)(=O)O)C1, -129, -130, >99
- CC(O)=NC1CCCC(OS(=O)(=O)O)C1: CC(=O)NC1CCCC(OS(=O)(=O)O)C1, -83, -76, >99
- C=CCC(=O)CC(C)C: CC=CC(=O)CC(C)C, -17, -17, >99
- C=CC=C(O)CC(C)C: CC=CC(=O)CC(C)C, -41, -41, >99
- C=CCC(O)=CC(C)C: CC=CC(=O)CC(C)C, -60, -60, >99
- CC=CC(O)=CC(C)C: CC=CC(=O)CC(C)C, -43, -41, >99